Enthalpies of isomers (calculated, isolated molecules, 298.15 K):

**C14H18N6O3S (±0.3 kcal/mol)**

| isomer | ΔH relative to the lowest isomer listed (kcal/mol) |
| --- | --- |
| C=C[C@@H](C(=O)C1CCCCCC1)[C@@H](Oc1nnno1)c1nnsn1 | 0.1 |
| C=C[C@@H](C(=O)C1CCCCCC1)[C@H](Oc1nnno1)c1nnsn1 | 0.0 |

**C13H8N2O (±0.7 kcal/mol)**

| isomer | ΔH relative to the lowest isomer listed (kcal/mol) |
| --- | --- |
| CC#Cc1cc(-c2ccc(C#N)cc2)on1 | 56.8 |
| N#Cc1ccc(-c2cccnc2C=O)cc1 | 0.0 |

**C6H10FNO2 (±0.5 kcal/mol)**

| isomer | ΔH relative to the lowest isomer listed (kcal/mol) |
| --- | --- |
| CO/C(CCF)=N/CC=O | 40.5 |
| C/N=C(\CF)CC(=O)OC | 29.7 |
| CC(=O)N[C@@H](CF)CC=O | 11.9 |
| CNC(=O)[C@@H](F)CC(C)=O | 6.7 |
| CC(=O)C[C@@H](F)NC(C)=O | 0.0 |

**C10H14BrF3O2 (±0.3 kcal/mol)**

| isomer | ΔH relative to the lowest isomer listed (kcal/mol) |
| --- | --- |
| FC(F)(F)O[C@@H]1CC[C@@H]2OCC[C@H](Br)[C@@H]2C1 | 1.3 |
| FC(F)(F)O[C@@H]1CC[C@@H]2OCC[C@@H](Br)[C@H]2C1 | 0.3 |
| FC(F)(F)O[C@@H]1CC[C@@H]2OCC[C@H](Br)[C@H]2C1 | 0.1 |
| FC(F)(F)O[C@@H]1CC[C@H]2OCC[C@@H](Br)[C@@H]2C1 | 0.0 |

**C8H12O4 (±0.2 kcal/mol)**

| isomer | ΔH relative to the lowest isomer listed (kcal/mol) |
| --- | --- |
| COC(=O)[C@@H]1CC[C@H](OC)C1=O | 0.4 |
| COC(=O)[C@@H]1CC[C@@H](OC)C1=O | 0.0 |

**C11H14O (±0.2 kcal/mol)**

| isomer | ΔH relative to the lowest isomer listed (kcal/mol) |
| --- | --- |
| CC#C/C(=C/CC(C)=O)C1CC1 | 0.3 |
| CC#C/C(=C\CC(C)=O)C1CC1 | 0.0 |